**Computed bond dissociation enthalpies (isolated molecules, 298.15 K, machine-learned potential, ±2 kJ/mol)**

**COC1CC(C=O)CCC1=O**

bond: radicals formed | bond dissociation enthalpy (kJ/mol)
C-H: COC1[CH]C(C=O)CCC1=O + hydrogen atom, [H] | 421
C-H: COC1CC(C=O)[CH]CC1=O + hydrogen atom, [H] | 415
C-H: [CH2]OC1CC(C=O)CCC1=O + hydrogen atom, [H] | 405
C-H: COC1CC(C=O)C[CH]C1=O + hydrogen atom, [H] | 383
C-H: COC1CC([C]=O)CCC1=O + hydrogen atom, [H] | 374
C-H: COC1C[C](C=O)CCC1=O + hydrogen atom, [H] | 369
C-H: CO[C]1CC(C=O)CCC1=O + hydrogen atom, [H] | 346
C-C: COC1C[CH]CCC1=O + formyl radical, [CH]=O | 346
C-O: methyl radical, [CH3] + [O]C1CC(C=O)CCC1=O | 344
C-O: methoxy radical, C[O] + O=CC1C[CH]C(=O)CC1 | 325

**COC1CC(Cl)CCC1=O**

C-H: COC1[CH]C(Cl)CCC1=O + hydrogen atom, [H] | 414
C-H: COC1CC(Cl)[CH]CC1=O + hydrogen atom, [H] | 411
C-H: COC1C[C](Cl)CCC1=O + hydrogen atom, [H] | 408
C-H: [CH2]OC1CC(Cl)CCC1=O + hydrogen atom, [H] | 405
C-H: COC1CC(Cl)C[CH]C1=O + hydrogen atom, [H] | 385
C-Cl: COC1C[CH]CCC1=O + chlorine atom, [Cl] | 357
C-H: CO[C]1CC(Cl)CCC1=O + hydrogen atom, [H] | 347
C-O: methyl radical, [CH3] + [O]C1CC(Cl)CCC1=O | 347
C-O: methoxy radical, C[O] + O=C1[CH]CC(Cl)CC1 | 324

**COC1CC(F)CCC1=O**

C-F: COC1C[CH]CCC1=O + fluorine atom, [F] | 481
C-H: COC1[CH]C(F)CCC1=O + hydrogen atom, [H] | 421
C-H: COC1CC(F)[CH]CC1=O + hydrogen atom, [H] | 419
C-H: COC1C[C](F)CCC1=O + hydrogen atom, [H] | 417
C-H: [CH2]OC1CC(F)CCC1=O + hydrogen atom, [H] | 407
C-H: COC1CC(F)C[CH]C1=O + hydrogen atom, [H] | 386
C-O: methyl radical, [CH3] + [O]C1CC(F)CCC1=O | 363
C-H: CO[C]1CC(F)CCC1=O + hydrogen atom, [H] | 346
C-O: methoxy radical, C[O] + O=C1[CH]CC(F)CC1 | 324

**COC1CC(N(C)C)CCC1=O**

C-H: COC1[CH]C(N(C)C)CCC1=O + hydrogen atom, [H] | 415
C-H: COC1CC(N(C)C)[CH]CC1=O + hydrogen atom, [H] | 413
C-H: [CH2]OC1CC(N(C)C)CCC1=O + hydrogen atom, [H] | 407
C-H: COC1C[C](N(C)C)CCC1=O + hydrogen atom, [H] | 388
C-H: COC1CC(N(C)C)C[CH]C1=O + hydrogen atom, [H] | 385
C-H: [CH2]N(C)C1CCC(=O)C(OC)C1 + hydrogen atom, [H] | 384
C-H: CO[C]1CC(N(C)C)CCC1=O + hydrogen atom, [H] | 347
C-O: methyl radical, [CH3] + CN(C)C1CCC(=O)C([O])C1 | 347
C-N: COC1C[CH]CCC1=O + C[N]C | 327
C-O: methoxy radical, C[O] + CN(C)C1C[CH]C(=O)CC1 | 325
C-N: C[N]C1CCC(=O)C(OC)C1 + methyl radical, [CH3] | 324